Geometry and vibrations of CC[C@]1(C(C)(C)C)NC[C@H](NN)CC[C@H]1N(C)C, C14H32N4 (calculated, gas phase, Å, at the energy minimum):

Harmonic vibrations (cm^-1): 49, 61, 89, 107, 128, 145, 162, 189, 205, 212, 220, 230, 239, 252, 254, 269, 281, 288, 302, 304, 319, 338, 346, 355, 362, 367, 385, 404, 420, 439, 464, 467, 503, 527, 542, 586, 650, 684, 708, 784, 786, 801, 836, 874, 906, 923, 938, 942, 951, 961, 966, 977, 1002, 1013, 1033, 1042, 1048, 1056, 1080, 1094, 1098, 1112, 1121, 1138, 1156, 1172, 1178, 1187, 1197, 1224, 1236, 1254, 1260, 1269, 1272, 1304, 1308, 1317, 1327, 1335, 1349, 1366, 1371, 1391, 1391, 1394, 1399, 1415, 1419, 1425, 1438, 1446, 1473, 1482, 1482, 1489, 1493, 1498, 1498, 1501, 1504, 1506, 1508, 1510, 1513, 1516, 1517, 1522, 1524, 1528, 1540, 1674, 2932, 2957, 3010, 3032, 3032, 3033, 3035, 3036, 3039, 3041, 3054, 3062, 3063, 3067, 3074, 3084, 3089, 3101, 3102, 3104, 3107, 3111, 3113, 3120, 3139, 3145, 3166, 3173, 3460, 3476, 3569, 3582
Zero-point energy: 292.4 kcal/mol
Entropy at 298.15 K (vibrations below 60 cm^-1 counted as 60): 593.9 J/(mol K)
Rotational constants (GHz): 0.545, 0.321, 0.285

50
CC[C@]1(C(C)(C)C)NC[C@H](NN)CC[C@H]1N(C)C C14H32N4
C 0.784 0.008 -2.071
H -1.442 -0.958 2.456
H 2.047 1.566 -0.032
H -4.587 0.118 1.087
N -3.564 0.462 2.794
C 0.290 -1.398 -2.424
C -2.675 -0.495 0.786
H -3.728 1.448 2.625
H 2.089 -2.351 -0.474
H 2.166 -2.787 1.237
N -3.858 -0.327 1.634
C -1.683 -1.402 1.487
H 1.825 -1.003 2.929
H 3.536 -1.990 0.458
H -2.185 -2.351 1.690
H -0.853 0.752 -3.322
C 1.036 1.834 -0.339
H 2.686 1.072 -2.231
H 2.586 -0.410 -3.168
H -1.332 1.458 -1.431
N -1.171 0.687 -0.801
H 0.518 -1.597 -3.472
H -1.589 1.308 1.222
H 0.328 2.300 1.687
H 3.410 -0.519 2.300
H -0.630 -2.106 -0.252
H 0.153 -2.421 1.275
N 1.954 -0.697 0.819
C 0.427 2.765 0.706
H 0.394 1.973 -3.012
C 0.287 0.511 -0.654
H -0.556 3.127 0.406
C -2.055 0.834 0.356
H 0.231 0.205 1.419
C 2.312 0.049 -2.216
H -2.871 1.492 0.041
H 0.707 0.653 -4.123
H 0.765 -2.180 -1.838
C 0.519 -0.429 0.578
C -0.395 -1.665 0.712
H 1.072 3.636 0.828
H -4.194 0.167 3.525
H 2.821 -0.476 -1.416
H -0.789 -1.468 -2.293
H -3.032 -0.991 -0.121
C 2.446 -2.024 0.496
C 0.216 0.912 -3.184
C 2.335 -0.373 2.182
H 2.109 0.670 2.398
H 1.140 2.410 -1.258